A distorted molecule: calculated positions (Å) and forces (eV/Å, ±0.009); atoms in the order of the SMILES, hydrogens last

C#CC[C@@H](C=C)N/C=C/C#CC:

Energy above the relaxed shape: 9.013 eV

atom  x (Å)   y (Å)   z (Å)   Fx (eV/Å)  Fy (eV/Å)  Fz (eV/Å)
C1    2.714   3.321   -0.399  1.111      3.033      -3.462
C2    2.249   2.851   0.574   -1.450     -1.596     1.624
C3    1.767   2.001   1.638   3.193      1.249      0.075
C4    1.115   0.792   1.208   -3.070     0.335      -3.112
C5    0.703   -0.066  2.250   15.295     -0.032     -2.074
C6    -0.310  -0.213  2.778   -19.718    -1.070     5.526
N7    -0.262  1.335   0.387   -2.632     -17.312    10.389
C8    -0.548  0.410   -0.529  -6.223     -4.583     -3.708
C9    -0.590  -1.076  -0.622  3.584      5.227      5.021
C10   -1.316  -1.785  -1.502  -1.800     -4.561     -5.572
C11   -1.626  -2.628  -2.448  -0.317     2.904      4.564
C12   -2.607  -3.399  -3.212  9.630      7.948      -7.214
H13   2.914   4.065   -1.173  0.118      -0.994     0.546
H14   1.277   2.597   2.334   -1.424     0.656      1.283
H15   2.728   1.784   2.094   0.086      -0.651     0.733
H16   1.718   0.200   0.543   0.286      0.228      -0.916
H17   1.531   -0.574  2.948   -0.754     1.228      -2.064
H18   -0.557  -0.710  3.676   0.489      -0.777     0.771
H19   -1.479  0.132   2.340   3.621      -0.440     0.795
H20   0.068   1.990   0.076   7.210      16.678     -8.011
H21   -1.529  0.746   -1.096  2.266      -0.150     0.126
H22   -0.002  -1.545  0.258   -0.917     0.142      -1.813
H23   -2.147  -4.119  -3.817  1.763      -1.475     -0.545
H24   -3.348  -3.862  -3.024  -10.040    -4.716     4.176
H25   -2.787  -2.709  -4.253  -0.309     -1.271     2.862